Effects of one substituent (calculated, gas phase, 298.15 K, ±0.6 kcal/mol)

Bond dissociation enthalpy

substituent: molecule; product; bond dissociation enthalpy (kcal/mol)
- propargyl: C#CCC(Nc1ccc([N+](=O)[O-])cc1)C(=O)O; C#CC[CH]C(=O)O + [NH]c1ccc([N+](=O)[O-])cc1; 69.7
- ethynyl: C#CC(Nc1ccc([N+](=O)[O-])cc1)C(=O)O; C#C[CH]C(=O)O + [NH]c1ccc([N+](=O)[O-])cc1; 59.1
- methoxymethyl: COCC(Nc1ccc([N+](=O)[O-])cc1)C(=O)O; COC[CH]C(=O)O + [NH]c1ccc([N+](=O)[O-])cc1; 70.9
- H: O=C(O)CNc1ccc([N+](=O)[O-])cc1; [CH2]C(=O)O + [NH]c1ccc([N+](=O)[O-])cc1; 72.1
- methoxycarbonyl: COC(=O)C(Nc1ccc([N+](=O)[O-])cc1)C(=O)O; COC(=O)[CH]C(=O)O + [NH]c1ccc([N+](=O)[O-])cc1; 66.8
- acetamido: CC(=O)NC(Nc1ccc([N+](=O)[O-])cc1)C(=O)O; CC(=O)N[CH]C(=O)O + [NH]c1ccc([N+](=O)[O-])cc1; 63.6

Proton affinity

substituent: molecule; product; proton affinity (kcal/mol)
- benzyl: OCc1ccnc(Cc2ccccc2)c1; OCc1cc[nH+]c(Cc2ccccc2)c1; 235.8
- chloro: OCc1ccnc(Cl)c1; OCc1cc[nH+]c(Cl)c1; 220.9
- acetyl: CC(=O)c1cc(CO)ccn1; CC(=O)c1cc(CO)cc[nH+]1; 227.0
- hydroxy: OCc1ccnc(O)c1; OCc1cc[nH+]c(O)c1; 223.7
- methoxycarbonyl: COC(=O)c1cc(CO)ccn1; COC(=O)c1cc(CO)cc[nH+]1; 230.0
- fluoro: OCc1ccnc(F)c1; OCc1cc[nH+]c(F)c1; 217.0
- cyano: N#Cc1cc(CO)ccn1; N#Cc1cc(CO)cc[nH+]1; 213.9
- carboxy: O=C(O)c1cc(CO)ccn1; O=C(O)c1cc(CO)cc[nH+]1; 222.8
- vinyl: C=Cc1cc(CO)ccn1; C=Cc1cc(CO)cc[nH+]1; 229.6
- aminomethyl: NCc1cc(CO)ccn1; NCc1cc(CO)cc[nH+]1; 238.2
- mercapto: OCc1ccnc(S)c1; OCc1cc[nH+]c(S)c1; 224.9
- amino: Nc1cc(CO)ccn1; Nc1cc(CO)cc[nH+]1; 231.4
- cyclopropyl: OCc1ccnc(C2CC2)c1; OCc1cc[nH+]c(C2CC2)c1; 231.1
- methylsulfonyl: CS(=O)(=O)c1cc(CO)ccn1; CS(=O)(=O)c1cc(CO)cc[nH+]1; 219.7
- trifluoromethyl: OCc1ccnc(C(F)(F)F)c1; OCc1cc[nH+]c(C(F)(F)F)c1; 217.2
- ethynyl: C#Cc1cc(CO)ccn1; C#Cc1cc(CO)cc[nH+]1; 227.3
- tert-butyl: CC(C)(C)c1cc(CO)ccn1; CC(C)(C)c1cc(CO)cc[nH+]1; 233.2
- methoxy: COc1cc(CO)ccn1; COc1cc(CO)cc[nH+]1; 228.3
- H: OCc1ccncc1; OCc1cc[nH+]cc1; 227.2
- bromo: OCc1ccnc(Br)c1; OCc1cc[nH+]c(Br)c1; 221.6

- tert-butyl: CC(C)(C)N1CC(S(C)(=O)=O)CC1=O; CC(C)(C)N1CC(S(C)(=O)=O)CC1=[OH+]; 216.9
- chloro: CS(=O)(=O)C1CC(=O)N(Cl)C1; CS(=O)(=O)C1CC(=[OH+])N(Cl)C1; 205.1
- bromo: CS(=O)(=O)C1CC(=O)N(Br)C1; CS(=O)(=O)C1CC(=[OH+])N(Br)C1; 206.8
- amino: CS(=O)(=O)C1CC(=O)N(N)C1; CS(=O)(=O)C1CC(=[OH+])N(N)C1; 214.6
- benzyl: CS(=O)(=O)C1CC(=O)N(Cc2ccccc2)C1; CS(=O)(=O)C1CC(=[OH+])N(Cc2ccccc2)C1; 217.2
- hydroxy: CS(=O)(=O)C1CC(=O)N(O)C1; CS(=O)(=O)C1CC(=[OH+])N(O)C1; 207.8
- nitro: CS(=O)(=O)C1CC(=O)N([N+](=O)[O-])C1; CS(=O)(=O)C1CC(=[OH+])N([N+](=O)[O-])C1; 200.4
- formyl: CS(=O)(=O)C1CC(=O)N(C=O)C1; CS(=O)(=O)C1CC(=[OH+])N(C=O)C1; 202.7
- ethyl: CCN1CC(S(C)(=O)=O)CC1=O; CCN1CC(S(C)(=O)=O)CC1=[OH+]; 215.5
- hydroxymethyl: CS(=O)(=O)C1CC(=O)N(CO)C1; CS(=O)(=O)C1CC(=[OH+])N(CO)C1; 213.0
- methylthio: CSN1CC(S(C)(=O)=O)CC1=O; CSN1CC(S(C)(=O)=O)CC1=[OH+]; 215.0
- vinyl: C=CN1CC(S(C)(=O)=O)CC1=O; C=CN1CC(S(C)(=O)=O)CC1=[OH+]; 209.0
- isopropyl: CC(C)N1CC(S(C)(=O)=O)CC1=O; CC(C)N1CC(S(C)(=O)=O)CC1=[OH+]; 216.9
- acetoxy: CC(=O)ON1CC(S(C)(=O)=O)CC1=O; CC(=O)ON1CC(S(C)(=O)=O)CC1=[OH+]; 208.2
- methyl: CN1CC(S(C)(=O)=O)CC1=O; CN1CC(S(C)(=O)=O)CC1=[OH+]; 213.6
- mercapto: CS(=O)(=O)C1CC(=O)N(S)C1; CS(=O)(=O)C1CC(=[OH+])N(S)C1; 210.6
- dimethylamino: CN(C)N1CC(S(C)(=O)=O)CC1=O; CN(C)N1CC(S(C)(=O)=O)CC1=[OH+]; 221.0
- methylsulfonyl: CS(=O)(=O)C1CC(=O)N(S(C)(=O)=O)C1; CS(=O)(=O)C1CC(=[OH+])N(S(C)(=O)=O)C1; 209.0
- trifluoromethyl: CS(=O)(=O)C1CC(=O)N(C(F)(F)F)C1; CS(=O)(=O)C1CC(=[OH+])N(C(F)(F)F)C1; 198.6
- methoxy: CON1CC(S(C)(=O)=O)CC1=O; CON1CC(S(C)(=O)=O)CC1=[OH+]; 213.8